**Electron affinities of radicals (computed, gas phase, 298.15 K, ±2 kJ/mol)**

radical	anion	electron affinity (kJ/mol)
COC(=O)CC(=O)N(C)[CH]C#N	COC(=O)CC(=O)N(C)[CH-]C#N	189.9
CN(Cc1cccs1)C(=O)[CH]OC(F)(F)F	CN(Cc1cccs1)C(=O)[CH-]OC(F)(F)F	209.0
[CH2]C(=O)CN(C)C(=O)CC(=O)OC	[CH2-]C(=O)CN(C)C(=O)CC(=O)OC	234.7
COC(=O)CC(=O)N(C)[CH]C(C)=O	COC(=O)CC(=O)N(C)[CH-]C(C)=O	239.9
COC(=O)[CH]C(=O)N(C)CC(C)=O	COC(=O)[CH-]C(=O)N(C)CC(C)=O	270.8
COC(=O)[CH]C(=O)N(C)CC#N	COC(=O)[CH-]C(=O)N(C)CC#N	281.5
COC(=O)[CH]C(=O)N(C)CBr	COC(=O)[CH-]C(=O)N(C)CBr	292.2